# Electron affinities of radicals (computed, isolated molecules, 298.15 K, ±0.5 kcal/mol)

| radical | anion | electron affinity (kcal/mol) |
| --- | --- | --- |
| C=CC(CC[O])OC#N | C=CC(CC[O-])OC#N | 58.4 |